## Computed bond dissociation enthalpies (isolated molecules, 298.15 K, some bonds left out, from a machine-learned potential, ±0.4 kcal/mol)

### CC1CCNC1

bond: radicals formed; bond dissociation enthalpy (kcal/mol)
- C-C: [CH3] + [CH]1CCNC1; 86.7
- C-H: [CH2]C1CCNC1 + [H]; 101.3
- C-H: C[C]1CCNC1 + [H]; 95.3
- C-H: CC1[CH]CNC1 + [H]; 97.3
- C-H: CC1C[CH]NC1 + [H]; 90.1
- N-H: CC1CC[N]C1 + [H]; 91.1
- C-H: CC1[CH]NCC1 + [H]; 90.3

### CCC1CCN(Br)C1

- C-C: [CH3] + [CH2]C1CCN(Br)C1; 89.9
- C-C: [CH2]C + BrN1C[CH]CC1; 86.9
- Br-N: CCC1CC[N]C1 + [Br]; 45.5
- C-H: [CH2]CC1CCN(Br)C1 + [H]; 101.4
- C-H: C[CH]C1CCN(Br)C1 + [H]; 99.0
- C-H: CC[C]1CCN(Br)C1 + [H]; 96.3
- C-H: CCC1[CH]CN(Br)C1 + [H]; 98.1